Bond strengths (computed, isolated molecules, 298.15 K, ±2 kJ/mol):

**Cc1cc(N(C)C)ccc1S(C)(=O)=O**

bond	radicals formed	bond dissociation enthalpy (kJ/mol)
C-C	[CH3] (methyl radical) + CN(C)c1c[c]c(S(C)(=O)=O)cc1	433
C-N	Cc1c[c]ccc1S(C)(=O)=O + C[N]C	405
C-N	C[N]c1ccc(S(C)(=O)=O)c(C)c1 + [CH3] (methyl radical)	304
C-S	Cc1[c]ccc(N(C)C)c1 + C[S](=O)=O	357
C-S	Cc1cc(N(C)C)ccc1[S](=O)=O + [CH3] (methyl radical)	296
C-H	[CH2]c1cc(N(C)C)ccc1S(C)(=O)=O + [H] (hydrogen atom)	379
C-H	Cc1[c]c(N(C)C)ccc1S(C)(=O)=O + [H] (hydrogen atom)	466
C-H	[CH2]N(C)c1ccc(S(C)(=O)=O)c(C)c1 + [H] (hydrogen atom)	379
C-H	Cc1cc(N(C)C)[c]cc1S(C)(=O)=O + [H] (hydrogen atom)	469
C-H	Cc1cc(N(C)C)c[c]c1S(C)(=O)=O + [H] (hydrogen atom)	478
C-H	[CH2]S(=O)(=O)c1ccc(N(C)C)cc1C + [H] (hydrogen atom)	434

**Cc1cc(O)ccc1S**

bond	radicals formed	bond dissociation enthalpy (kJ/mol)
C-C	[CH3] (methyl radical) + Oc1c[c]c(S)cc1	437
C-O	Cc1c[c]ccc1S + [OH] (hydroxyl radical)	465
C-S	Cc1[c]ccc(O)c1 + [SH] (sulfanyl radical)	371
C-H	[CH2]c1cc(O)ccc1S + [H] (hydrogen atom)	376
C-H	Cc1[c]c(O)ccc1S + [H] (hydrogen atom)	474
O-H	Cc1cc([O])ccc1S + [H] (hydrogen atom)	350
C-H	Cc1cc(O)[c]cc1S + [H] (hydrogen atom)	475
C-H	Cc1cc(O)c[c]c1S + [H] (hydrogen atom)	471
S-H	Cc1cc(O)ccc1[S] + [H] (hydrogen atom)	325

**Cc1cc(S(C)(=O)=O)ccc1C(C)(C)C**

bond	radicals formed	bond dissociation enthalpy (kJ/mol)
C-C	[CH3] (methyl radical) + CC(C)(C)c1[c]cc(S(C)(=O)=O)cc1	406
C-S	Cc1c[c]ccc1C(C)(C)C + C[S](=O)=O	352
C-S	Cc1cc([S](=O)=O)ccc1C(C)(C)C + [CH3] (methyl radical)	299
C-C	Cc1[c]ccc(S(C)(=O)=O)c1 + C[C](C)C (tert-butyl radical)	390
C-C	C[C](C)c1ccc(S(C)(=O)=O)cc1C + [CH3] (methyl radical)	312
C-H	[CH2]c1cc(S(C)(=O)=O)ccc1C(C)(C)C + [H] (hydrogen atom)	374
C-H	Cc1[c]c(S(C)(=O)=O)ccc1C(C)(C)C + [H] (hydrogen atom)	475
C-H	[CH2]S(=O)(=O)c1ccc(C(C)(C)C)c(C)c1 + [H] (hydrogen atom)	436
C-H	Cc1cc(S(C)(=O)=O)[c]cc1C(C)(C)C + [H] (hydrogen atom)	478
C-H	Cc1cc(S(C)(=O)=O)c[c]c1C(C)(C)C + [H] (hydrogen atom)	460
C-H	[CH2]C(C)(C)c1ccc(S(C)(=O)=O)cc1C + [H] (hydrogen atom)	418

**Cc1cc(S(C)(=O)=O)ccc1CN**

bond	radicals formed	bond dissociation enthalpy (kJ/mol)
C-C	[CH3] (methyl radical) + CS(=O)(=O)c1c[c]c(CN)cc1	433
C-S	Cc1c[c]ccc1CN + C[S](=O)=O	350
C-S	Cc1cc([S](=O)=O)ccc1CN + [CH3] (methyl radical)	299
C-C	Cc1[c]ccc(S(C)(=O)=O)c1 + [CH2]N	400
C-N	[CH2]c1ccc(S(C)(=O)=O)cc1C + [NH2] (amino radical)	304
C-H	[CH2]c1cc(S(C)(=O)=O)ccc1CN + [H] (hydrogen atom)	378
C-H	Cc1[c]c(S(C)(=O)=O)ccc1CN + [H] (hydrogen atom)	477
C-H	[CH2]S(=O)(=O)c1ccc(CN)c(C)c1 + [H] (hydrogen atom)	436
C-H	Cc1cc(S(C)(=O)=O)[c]cc1CN + [H] (hydrogen atom)	480
C-H	Cc1cc(S(C)(=O)=O)c[c]c1CN + [H] (hydrogen atom)	472
C-H	Cc1cc(S(C)(=O)=O)ccc1[CH]N + [H] (hydrogen atom)	328
N-H	Cc1cc(S(C)(=O)=O)ccc1C[NH] + [H] (hydrogen atom)	420